**Computed enthalpies of isomers of C14H20O (isolated molecules, 298.15 K, ±1 kJ/mol)**

isomer: enthalpy above the lowest of these (kJ/mol)
- COc1ccc([C@H]2C[C@@H]2C(C)(C)C)cc1: 0
- COc1ccc([C@H]2C[C@H]2C(C)(C)C)cc1: 11